Enthalpies of homolysis, calculated (gas phase, 298.15 K, ±2 kJ/mol)

C=Cc1cccc(CF)c1

bond: radicals formed | enthalpy of homolysis (kJ/mol)
C-C: vinyl radical ([CH]=C) + FCc1c[c]ccc1 | 485
C-H: C=Cc1[c]c(CF)ccc1 + hydrogen atom ([H]) | 473
C-H: C=Cc1cc[c]c(CF)c1 + hydrogen atom ([H]) | 472
C-H: C=Cc1c[c]cc(CF)c1 + hydrogen atom ([H]) | 472
C-H: C=Cc1[c]ccc(CF)c1 + hydrogen atom ([H]) | 471
C-H: [CH]=Cc1cccc(CF)c1 + hydrogen atom ([H]) | 465
C-C: C=Cc1c[c]ccc1 + [CH2]F | 432
C-H: C=[C]c1cccc(CF)c1 + hydrogen atom ([H]) | 432
C-F: [CH2]c1cccc(C=C)c1 + fluorine atom ([F]) | 414
C-H: C=Cc1cccc([CH]F)c1 + hydrogen atom ([H]) | 365

C=Cc1cccc(Cc2ccccc2)c1

C-C: vinyl radical ([CH]=C) + [c]1cccc(Cc2ccccc2)c1 | 484
C-H: C=Cc1cc[c]c(Cc2ccccc2)c1 + hydrogen atom ([H]) | 473
C-H: C=Cc1cccc(Cc2cc[c]cc2)c1 + hydrogen atom ([H]) | 472
C-H: C=Cc1cccc(Cc2[c]cccc2)c1 + hydrogen atom ([H]) | 471
C-H: C=Cc1cccc(Cc2c[c]ccc2)c1 + hydrogen atom ([H]) | 471
C-H: C=Cc1c[c]cc(Cc2ccccc2)c1 + hydrogen atom ([H]) | 470
C-H: C=Cc1[c]ccc(Cc2ccccc2)c1 + hydrogen atom ([H]) | 470
C-H: C=Cc1[c]c(Cc2ccccc2)ccc1 + hydrogen atom ([H]) | 469
C-H: [CH]=Cc1cccc(Cc2ccccc2)c1 + hydrogen atom ([H]) | 465
C-H: C=[C]c1cccc(Cc2ccccc2)c1 + hydrogen atom ([H]) | 431
C-C: C=Cc1c[c]ccc1 + benzyl radical ([CH2]c1ccccc1) | 379
C-C: [CH2]c1cccc(C=C)c1 + phenyl radical ([c]1ccccc1) | 379
C-H: C=Cc1cccc([CH]c2ccccc2)c1 + hydrogen atom ([H]) | 347